**Bonds broken and formed (computed, gas phase, 298.15 K, bond dissociation enthalpies in kJ/mol, ±2 kJ/mol)**

NCc1coc(Cc2ccccc2)n1 + methane, C -> methylamine, CN + Cc1coc(Cc2ccccc2)n1
Broken: N-C in NCc1coc(Cc2ccccc2)n1 312, C-H in methane, C 438
Formed: N-C in methylamine, CN 352, C-H in Cc1coc(Cc2ccccc2)n1 380
ΔH = 750 - 732 = 18 kJ/mol

Oc1nc(Cl)cs1 + hydrogen, [H][H] -> Clc1cscn1 + water, O
Broken: C-O in Oc1nc(Cl)cs1 477, H-H in hydrogen, [H][H] 435
Formed: C-H in Clc1cscn1 470, O-H in water, O 496
ΔH = 912 - 966 = -54 kJ/mol